Relaxed molecules, computed positions (Å). Atoms in the order of the SMILES, hydrogens last

CP(C)c1cc(CC(=O)O)[nH]n1

23
CP(C)c1cc(CC(=O)O)[nH]n1
C -0.26 -2.73 -2.25
P -1.40 -1.30 -1.99
C -2.63 -2.12 -0.90
C -0.44 -0.40 -0.73
C 0.02 0.93 -0.82
C 0.70 1.16 0.36
C 1.45 2.37 0.83
C 1.51 2.54 2.32
O 1.45 1.65 3.13
O 1.71 3.82 2.66
N 0.62 0.01 1.07
N -0.07 -0.95 0.43
H 0.64 -2.39 -2.75
H -0.75 -3.46 -2.89
H 0.01 -3.19 -1.30
H -3.33 -1.37 -0.52
H -2.15 -2.62 -0.06
H -3.19 -2.85 -1.48
H -0.12 1.62 -1.63
H 2.49 2.32 0.49
H 1.02 3.26 0.38
H 1.79 3.84 3.62
H 0.94 -0.13 2.01

Bonds of each atom but hydrogen, with their lengths:
C1: P2 1.85, H13 1.08, H14 1.09, H15 1.09
P2: C1 1.85, C3 1.84, C4 1.82
C3: P2 1.84, H16 1.09, H17 1.09, H18 1.09
C4: P2 1.82, C5 1.41, N12 1.34
C5: C4 1.41, C6 1.38, H19 1.07
C6: C5 1.38, C7 1.50, N11 1.35
C7: C6 1.50, C8 1.50, H20 1.10, H21 1.09
C8: C7 1.50, O9 1.20, O10 1.34
O9: C8 1.20
O10: C8 1.34, H22 0.96
N11: C6 1.35, N12 1.34, H23 1.00
N12: C4 1.34, N11 1.34

Double bond: C8=O9
Aromatic bonds: C4:C5, C4:N12, C5:C6, C6:N11, N11:N12

Angles: C1–P2–C3 99°, C1–P2–C4 99°, C3–P2–C4 99°, P2–C4–C5 126°, P2–C4–N12 123°, C5–C4–N12 111°, C4–C5–C6 105°, C5–C6–C7 130°, C5–C6–N11 106°, C7–C6–N11 123°, C6–C7–C8 115°, C7–C8–O9 126°, C7–C8–O10 111°, O9–C8–O10 123°, C6–N11–N12 113°, C4–N12–N11 105°

C=CCC[C@@H](N=O)c1ccccc1

26
C=CCC[C@@H](N=O)c1ccccc1
C 1.51 -1.62 2.10
C 2.21 -1.19 1.05
C 1.72 -1.19 -0.36
C 1.72 0.20 -0.99
C 0.78 1.17 -0.26
N 0.87 2.46 -1.02
O 1.43 3.34 -0.41
C -0.65 0.73 -0.27
C -1.31 0.50 0.94
C -2.64 0.06 0.95
C -3.31 -0.13 -0.25
C -2.67 0.11 -1.45
C -1.34 0.54 -1.47
H 0.51 -2.00 1.98
H 1.92 -1.60 3.10
H 3.22 -0.81 1.21
H 0.71 -1.61 -0.39
H 2.35 -1.84 -0.97
H 1.42 0.14 -2.03
H 2.73 0.62 -0.96
H 1.13 1.36 0.75
H -0.78 0.65 1.87
H -3.13 -0.12 1.89
H -4.34 -0.46 -0.24
H -3.19 -0.03 -2.39
H -0.85 0.73 -2.41

Bonds of each atom but hydrogen, with their lengths:
C1: C2 1.33, H14 1.08, H15 1.08
C2: C1 1.33, C3 1.49, H16 1.09
C3: C2 1.49, C4 1.53, H17 1.09, H18 1.09
C4: C3 1.53, C5 1.54, H19 1.08, H20 1.09
C5: C4 1.54, N6 1.50, C8 1.50, H21 1.09
N6: C5 1.50, O7 1.21
O7: N6 1.21
C8: C5 1.50, C9 1.40, C13 1.40
C9: C8 1.40, C10 1.40, H22 1.08
C10: C9 1.40, C11 1.39, H23 1.08
C11: C10 1.39, C12 1.38, H24 1.08
C12: C11 1.38, C13 1.40, H25 1.08
C13: C8 1.40, C12 1.40, H26 1.08

Double bonds: C1=C2, N6=O7
Aromatic bonds: C8:C9, C8:C13, C9:C10, C10:C11, C11:C12, C12:C13

Angles: C1–C2–C3 125°, C2–C3–C4 113°, C3–C4–C5 112°, C4–C5–N6 105°, C4–C5–C8 113°, N6–C5–C8 108°, C5–N6–O7 113°, C5–C8–C9 120°, C5–C8–C13 121°, C9–C8–C13 119°, C8–C9–C10 120°, C9–C10–C11 120°, C10–C11–C12 120°, C11–C12–C13 120°, C8–C13–C12 120°

OB(O)[C@@H]1C[C@@H]1c1ccccc1

23
OB(O)[C@@H]1C[C@@H]1c1ccccc1
O -1.78 -3.09 0.96
B -1.05 -1.94 0.86
O -1.69 -0.77 1.17
C 0.44 -2.07 0.44
C 1.50 -1.34 1.26
C 1.25 -0.92 -0.14
C 0.61 0.39 -0.47
C -0.13 0.52 -1.65
C -0.73 1.72 -1.99
C -0.62 2.82 -1.14
C 0.12 2.71 0.03
C 0.73 1.50 0.36
H -2.68 -2.91 1.23
H -1.17 0.02 0.98
H 0.74 -3.05 0.10
H 1.14 -0.69 2.05
H 2.41 -1.87 1.49
H 2.00 -1.23 -0.86
H -0.23 -0.34 -2.30
H -1.30 1.80 -2.90
H -1.10 3.75 -1.40
H 0.22 3.56 0.69
H 1.32 1.43 1.26

Bonds of each atom but hydrogen, with their lengths:
O1: B2 1.37, H13 0.96
B2: O1 1.37, O3 1.37, C4 1.55
O3: B2 1.37, H14 0.96
C4: B2 1.55, C5 1.53, C6 1.52, H15 1.08
C5: C4 1.53, C6 1.48, H16 1.08, H17 1.08
C6: C4 1.52, C5 1.48, C7 1.49, H18 1.08
C7: C6 1.49, C8 1.40, C12 1.39
C8: C7 1.40, C9 1.38, H19 1.08
C9: C8 1.38, C10 1.39, H20 1.08
C10: C9 1.39, C11 1.39, H21 1.08
C11: C10 1.39, C12 1.39, H22 1.08
C12: C7 1.39, C11 1.39, H23 1.08

Aromatic bonds: C7:C8, C7:C12, C8:C9, C9:C10, C10:C11, C11:C12

Angles: O1–B2–O3 117°, O1–B2–C4 118°, O3–B2–C4 126°, B2–C4–C5 119°, B2–C4–C6 123°, C5–C4–C6 58°, C4–C5–C6 61°, C4–C6–C5 61°, C4–C6–C7 121°, C5–C6–C7 122°, C6–C7–C8 120°, C6–C7–C12 122°, C8–C7–C12 118°, C7–C8–C9 121°, C8–C9–C10 120°, C9–C10–C11 120°, C10–C11–C12 120°, C7–C12–C11 121°

C(/C=C\c1cccs1)=C/C=C/c1ccco1

28
C(/C=C\c1cccs1)=C/C=C/c1ccco1
C -0.36 -1.13 -0.33
C -0.87 -0.90 1.00
C -1.94 -1.52 1.55
C -2.87 -2.43 0.90
C -3.29 -2.48 -0.41
C -4.24 -3.51 -0.65
C -4.53 -4.22 0.48
S -3.66 -3.65 1.83
C 0.61 -0.40 -0.93
C 1.26 0.77 -0.38
C 2.24 1.43 -1.02
C 2.92 2.59 -0.50
C 3.92 3.36 -1.00
C 4.18 4.38 -0.03
C 3.31 4.15 0.99
O 2.53 3.06 0.72
H -0.77 -1.97 -0.88
H -0.33 -0.22 1.63
H -2.15 -1.32 2.60
H -2.97 -1.77 -1.16
H -4.69 -3.70 -1.61
H -5.21 -5.05 0.58
H 0.94 -0.71 -1.91
H 0.93 1.14 0.59
H 2.58 1.09 -1.99
H 4.42 3.22 -1.94
H 4.90 5.17 -0.07
H 3.12 4.64 1.93

Bonds of each atom but hydrogen, with their lengths:
C1: C2 1.44, C9 1.35, H17 1.08
C2: C1 1.44, C3 1.35, H18 1.07
C3: C2 1.35, C4 1.45, H19 1.09
C4: C3 1.45, C5 1.38, S8 1.73
C5: C4 1.38, C6 1.42, H20 1.08
C6: C5 1.42, C7 1.37, H21 1.08
C7: C6 1.37, S8 1.70, H22 1.08
S8: C4 1.73, C7 1.70
C9: C1 1.35, C10 1.45, H23 1.08
C10: C9 1.45, C11 1.34, H24 1.09
C11: C10 1.34, C12 1.44, H25 1.08
C12: C11 1.44, C13 1.36, O16 1.36
C13: C12 1.36, C14 1.43, H26 1.07
C14: C13 1.43, C15 1.36, H27 1.07
C15: C14 1.36, O16 1.37, H28 1.08
O16: C12 1.36, C15 1.37

Double bonds: C1=C9, C2=C3, C10=C11
Aromatic bonds: C4:C5, C4:S8, C5:C6, C6:C7, C7:S8, C12:C13, C12:O16, C13:C14, C14:C15, C15:O16

Angles: C2–C1–C9 125°, C1–C2–C3 126°, C2–C3–C4 128°, C3–C4–C5 130°, C3–C4–S8 120°, C5–C4–S8 110°, C4–C5–C6 113°, C5–C6–C7 112°, C6–C7–S8 112°, C4–S8–C7 92°, C1–C9–C10 126°, C9–C10–C11 123°, C10–C11–C12 125°, C11–C12–C13 132°, C11–C12–O16 118°, C13–C12–O16 110°, C12–C13–C14 107°, C13–C14–C15 106°, C14–C15–O16 111°, C12–O16–C15 107°